Conformers, calculated (gas phase, atoms numbered as in the SMILES, hydrogens last, machine-learned potential, ±0.004 eV)

CS(=O)(=O)CC(=O)CF

conformer: shape | relative energy (eV)
- 1: C1-S2-C5-C6 -72°; S2-C5-C6-O7 84°; C5-C6-C8-F9 -27° | 0.000
- 2: C1-S2-C5-C6 67°; S2-C5-C6-O7 -84°; C5-C6-C8-F9 -178° | 0.035
- 3: C1-S2-C5-C6 165°; S2-C5-C6-O7 97°; C5-C6-C8-F9 -26° | 0.114
- 4: C1-S2-C5-C6 -172°; S2-C5-C6-O7 138°; C5-C6-C8-F9 -171° | 0.156

CO[C@@H]1C=C(C(F)(F)F)C1

- 1: C1-O2-C3-C4 176°; C4-C5-C6-F7 -2° | 0.000
- 2: C1-O2-C3-C4 43°; C4-C5-C6-F7 -4° | 0.039

C=C/C=C(/Cl)C(=O)CO

- 1: C1-C2-C3-C4 -180°; C3-C4-C6-O7 2°; C4-C6-C8-O9 180°; C6-C8-O9-H16 0°; hydrogen bond O9-H···O7 1.99 Å | 0.000
- 2: C1-C2-C3-C4 -180°; C3-C4-C6-O7 -29°; C4-C6-C8-O9 -49°; C6-C8-O9-H16 76° | 0.182
- 3: C1-C2-C3-C4 179°; C3-C4-C6-O7 29°; C4-C6-C8-O9 51°; C6-C8-O9-H16 72° | 0.250
- 4: C1-C2-C3-C4 -39°; C3-C4-C6-O7 116°; C4-C6-C8-O9 175°; C6-C8-O9-H16 11°; hydrogen bond O9-H···O7 2.07 Å | 0.262

Cc1ccc(C[C@@](N)(O)CCl)cc1

- 1: C4-C5-C6-C7 99°; C5-C6-C7-N8 -55°; C6-C7-N8-H21 -177°; C6-C7-O9-H23 174°; C6-C7-C10-Cl11 -175° | 0.000
- 2: C4-C5-C6-C7 99°; C5-C6-C7-N8 -48°; C6-C7-N8-H21 -81°; C6-C7-O9-H23 -154°; C6-C7-C10-Cl11 67° | 0.027
- 3: C4-C5-C6-C7 107°; C5-C6-C7-N8 73°; C6-C7-N8-H21 68°; C6-C7-O9-H23 175°; C6-C7-C10-Cl11 -174° | 0.034
- 4: C4-C5-C6-C7 -82°; C5-C6-C7-N8 -56°; C6-C7-N8-H21 169°; C6-C7-O9-H23 73°; C6-C7-C10-Cl11 -66° | 0.038
- 5: C4-C5-C6-C7 -76°; C5-C6-C7-N8 69°; C6-C7-N8-H21 56°; C6-C7-O9-H23 71°; C6-C7-C10-Cl11 -66° | 0.049

O=C(/C=C(/O)CCl)CC(F)F

- 1: O1-C2-C3-C4 0°; C3-C4-O5-H13 -180°; C3-C4-C6-Cl7 -180°; O1-C2-C8-C9 -24°; C2-C8-C9-F10 -72° | 0.000
- 2: O1-C2-C3-C4 0°; C3-C4-O5-H13 -180°; C3-C4-C6-Cl7 -180°; O1-C2-C8-C9 -33°; C2-C8-C9-F10 -70° | 0.000
- 3: O1-C2-C3-C4 -5°; C3-C4-O5-H13 177°; C3-C4-C6-Cl7 -175°; O1-C2-C8-C9 111°; C2-C8-C9-F10 -48° | 0.078

O=C(/C=C(\O)CCl)CC(F)F

- 1: O1-C2-C3-C4 -1°; C3-C4-O5-H13 0°; C3-C4-C6-Cl7 0°; O1-C2-C8-C9 -34°; C2-C8-C9-F10 -69°; hydrogen bond O5-H···O1 1.64 Å | 0.000
- 2: O1-C2-C3-C4 0°; C3-C4-O5-H13 0°; C3-C4-C6-Cl7 3°; O1-C2-C8-C9 -46°; C2-C8-C9-F10 -68°; hydrogen bond O5-H···O1 1.64 Å | 0.001
- 3: O1-C2-C3-C4 1°; C3-C4-O5-H13 1°; C3-C4-C6-Cl7 -108°; O1-C2-C8-C9 55°; C2-C8-C9-F10 -174°; hydrogen bond O5-H···O1 1.66 Å | 0.037
- 4: O1-C2-C3-C4 -1°; C3-C4-O5-H13 0°; C3-C4-C6-Cl7 -3°; O1-C2-C8-C9 110°; C2-C8-C9-F10 -50°; hydrogen bond O5-H···O1 1.64 Å | 0.072
- 5: O1-C2-C3-C4 0°; C3-C4-O5-H13 -1°; C3-C4-C6-Cl7 110°; O1-C2-C8-C9 114°; C2-C8-C9-F10 -50°; hydrogen bond O5-H···O1 1.67 Å | 0.106